# Calculated reaction energies (gas phase, 298.15 K, ±0.6 kcal/mol)

reaction: type, reaction enthalpy (kcal/mol), Gibbs energy of reaction (kcal/mol)
Cc1cnc(S)nc1 + O[N+](=O)[O-] = Cc1cnc(S)nc1[N+](=O)[O-] + O: nitration of the aromatic ring with nitric acid, -25.9, -24.0
Cc1cnc(S)nc1 + ClCl = Sc1ncc(CCl)cn1 + Cl: chlorination of a saturated carbon, -26.1, -25.2
CC(=O)CCS(N)(=O)=O + NO = CC(CCS(N)(=O)=O)=NO + O: oxime formation, -9.9, -9.2
CC(=O)CCS(N)(=O)=O + [H][H] = CC(O)CCS(N)(=O)=O: hydrogenation of the C=O bond, -14.2, -4.1
CS(=O)CS(=O)(=O)O + ClCl = O=S(CCl)CS(=O)(=O)O + Cl: chlorination of a saturated carbon, -24.3, -23.7
CS(=O)CS(=O)(=O)O + ClCl = CS(=O)C(Cl)S(=O)(=O)O + Cl: chlorination of a saturated carbon, -21.8, -21.4
C=CC(=O)C=O + O = C=CC(=O)C(O)O: hydration of the carbonyl group, -9.9, 1.7
C=CC(=O)C=O + C#N = C=CC(O)(C#N)C=O: addition of hydrogen cyanide to the carbonyl group, -11.2, 0.2
CC(=O)c1ccc(C)s1 + ClCl = Cc1ccc(C(=O)CCl)s1 + Cl: chlorination of a saturated carbon, -24.1, -23.4
CC(=O)c1ccc(C)s1 + ClCl = CC(=O)c1sc(C)cc1Cl + Cl: chlorination of the aromatic ring, -26.5, -25.7